Proton affinities, calculated (isolated molecules, 298.15 K, ±0.5 kcal/mol)

**NCn1cnnc1Cl**

ion formed	atom	proton affinity (kcal/mol)
NCn1c[nH+]nc1Cl	N	222.9
NCn1cn[nH+]c1Cl	N	221.3
[NH3+]Cn1cnnc1Cl	N	197.5

**CS(=O)C(N)C(=O)O**

ion formed	atom	proton affinity (kcal/mol)
CS(=O)C([NH3+])C(=O)O	N	210.5
CS(=[OH+])C(N)C(=O)O	O	210.3

**CC(=O)CCC(=O)O**

ion formed	atom	proton affinity (kcal/mol)
CC(=[OH+])CCC(=O)O	O	209.1

**NCOc1ccnnc1**

ion formed	atom	proton affinity (kcal/mol)
NCOc1cc[nH+]nc1	N	229.2
NCOc1ccn[nH+]c1	N	224.9
[NH3+]COc1ccnnc1	N	200.2

**CC(=O)CC(N)CCN**

ion formed	atom	proton affinity (kcal/mol)
CC(=O)CC([NH3+])CCN	N	241.2
CC(=O)CC(N)CC[NH3+]	N	238.2

**N#Cc1cnsn1**

ion formed	atom	proton affinity (kcal/mol)
N#Cc1c[nH+]sn1	N	183.4
N#Cc1cns[nH+]1	N	182.6
[NH+]#Cc1cnsn1	N	181.4

**NC(=O)C1=NNCC1**

ion formed	atom	proton affinity (kcal/mol)
NC(=[OH+])C1=NNCC1	O	217.1
NC(=O)C1=[NH+]NCC1	N	209.3
NC(=O)C1=N[NH2+]CC1	N	208.5

**NCCN=CCC(N)=O**

ion formed	atom	proton affinity (kcal/mol)
NC(=O)CC=NCC[NH3+]	N	234.8
NCC[NH+]=CCC(N)=O	N	234.3

**C#CCOC(=O)C(C)N**

ion formed	atom	proton affinity (kcal/mol)
C#CCOC(=O)C(C)[NH3+]	N	218.9
C#CCOC(=[OH+])C(C)N	O	210.0

**COCN=C=O**

ion formed	atom	proton affinity (kcal/mol)
COC[NH+]=C=O	N	186.1
C[OH+]CN=C=O	O	182.9
COCN=C=[OH+]	O	171.6